# Computed bond lengths and angles (gas phase, atoms numbered as in the SMILES, hydrogens last)

## CC(=O)[C@H]1C[C@H]1[C@@H](O)C(=O)O

{"bond": "C1-C2", "length_angstrom": 1.498}
{"bond": "C2=O3", "length_angstrom": 1.223}
{"bond": "C2-C4", "length_angstrom": 1.479}
{"bond": "C4-C5", "length_angstrom": 1.515}
{"bond": "C5-C6", "length_angstrom": 1.482}
{"bond": "C6-C7", "length_angstrom": 1.517}
{"bond": "C7-O8", "length_angstrom": 1.411}
{"bond": "C7-C9", "length_angstrom": 1.534}
{"bond": "C9=O10", "length_angstrom": 1.201}
{"bond": "C9-O11", "length_angstrom": 1.336}
{"bond": "C6-C4", "length_angstrom": 1.523}
{"bond": "C1-H12", "length_angstrom": 1.085}
{"bond": "C1-H13", "length_angstrom": 1.090}
{"bond": "C1-H14", "length_angstrom": 1.091}
{"bond": "C4-H15", "length_angstrom": 1.080}
{"bond": "C5-H16", "length_angstrom": 1.079}
{"bond": "C5-H17", "length_angstrom": 1.080}
{"bond": "C6-H18", "length_angstrom": 1.080}
{"bond": "C7-H19", "length_angstrom": 1.092}
{"bond": "O8-H20", "length_angstrom": 0.974}
{"bond": "O11-H21", "length_angstrom": 0.970}

{"angle": "C1-C2-O3", "value_degrees": 121.3}
{"angle": "C1-C2-C4", "value_degrees": 116.5}
{"angle": "O3-C2-C4", "value_degrees": 122.2}
{"angle": "C2-C4-C5", "value_degrees": 119.5}
{"angle": "C2-C4-C6", "value_degrees": 119.2}
{"angle": "C5-C4-C6", "value_degrees": 58.4}
{"angle": "C4-C5-C6", "value_degrees": 61.1}
{"angle": "C5-C6-C7", "value_degrees": 122.1}
{"angle": "C5-C6-C4", "value_degrees": 60.5}
{"angle": "C7-C6-C4", "value_degrees": 122.5}
{"angle": "C6-C7-O8", "value_degrees": 116.3}
{"angle": "C6-C7-C9", "value_degrees": 110.9}
{"angle": "O8-C7-C9", "value_degrees": 111.0}
{"angle": "C7-C9-O10", "value_degrees": 123.5}

## CC(=O)[C@H]1C[C@@H]1[C@H](O)C(=O)O

{"bond": "C1-C2", "length_angstrom": 1.505}
{"bond": "C2=O3", "length_angstrom": 1.215}
{"bond": "C2-C4", "length_angstrom": 1.486}
{"bond": "C4-C5", "length_angstrom": 1.517}
{"bond": "C5-C6", "length_angstrom": 1.481}
{"bond": "C6-C7", "length_angstrom": 1.514}
{"bond": "C7-O8", "length_angstrom": 1.403}
{"bond": "C7-C9", "length_angstrom": 1.513}
{"bond": "C9=O10", "length_angstrom": 1.205}
{"bond": "C9-O11", "length_angstrom": 1.337}
{"bond": "C6-C4", "length_angstrom": 1.512}
{"bond": "C1-H12", "length_angstrom": 1.091}
{"bond": "C1-H13", "length_angstrom": 1.091}
{"bond": "C1-H14", "length_angstrom": 1.085}
{"bond": "C4-H15", "length_angstrom": 1.080}
{"bond": "C5-H16", "length_angstrom": 1.079}
{"bond": "C5-H17", "length_angstrom": 1.078}
{"bond": "C6-H18", "length_angstrom": 1.081}
{"bond": "C7-H19", "length_angstrom": 1.094}
{"bond": "O8-H20", "length_angstrom": 0.965}
{"bond": "O11-H21", "length_angstrom": 0.966}

{"angle": "C1-C2-O3", "value_degrees": 122.2}
{"angle": "C1-C2-C4", "value_degrees": 116.4}
{"angle": "O3-C2-C4", "value_degrees": 121.4}
{"angle": "C2-C4-C5", "value_degrees": 117.5}
{"angle": "C2-C4-C6", "value_degrees": 116.8}
{"angle": "C5-C4-C6", "value_degrees": 58.6}
{"angle": "C4-C5-C6", "value_degrees": 60.6}
{"angle": "C5-C6-C7", "value_degrees": 120.0}
{"angle": "C5-C6-C4", "value_degrees": 60.9}
{"angle": "C7-C6-C4", "value_degrees": 118.4}
{"angle": "C6-C7-O8", "value_degrees": 111.9}
{"angle": "C6-C7-C9", "value_degrees": 109.3}
{"angle": "O8-C7-C9", "value_degrees": 109.1}
{"angle": "C7-C9-O10", "value_degrees": 123.3}

## CC(=O)[C@H]1C[C@@H]1[C@@H](O)C(=O)O

{"bond": "C1-C2", "length_angstrom": 1.504}
{"bond": "C2=O3", "length_angstrom": 1.214}
{"bond": "C2-C4", "length_angstrom": 1.487}
{"bond": "C4-C5", "length_angstrom": 1.516}
{"bond": "C5-C6", "length_angstrom": 1.484}
{"bond": "C6-C7", "length_angstrom": 1.515}
{"bond": "C7-O8", "length_angstrom": 1.403}
{"bond": "C7-C9", "length_angstrom": 1.514}
{"bond": "C9=O10", "length_angstrom": 1.205}
{"bond": "C9-O11", "length_angstrom": 1.337}
{"bond": "C6-C4", "length_angstrom": 1.508}
{"bond": "C1-H12", "length_angstrom": 1.091}
{"bond": "C1-H13", "length_angstrom": 1.090}
{"bond": "C1-H14", "length_angstrom": 1.085}
{"bond": "C4-H15", "length_angstrom": 1.080}
{"bond": "C5-H16", "length_angstrom": 1.079}
{"bond": "C5-H17", "length_angstrom": 1.079}
{"bond": "C6-H18", "length_angstrom": 1.081}
{"bond": "C7-H19", "length_angstrom": 1.093}
{"bond": "O8-H20", "length_angstrom": 0.966}
{"bond": "O11-H21", "length_angstrom": 0.966}

{"angle": "C1-C2-O3", "value_degrees": 122.1}
{"angle": "C1-C2-C4", "value_degrees": 116.5}
{"angle": "O3-C2-C4", "value_degrees": 121.4}
{"angle": "C2-C4-C5", "value_degrees": 117.0}
{"angle": "C2-C4-C6", "value_degrees": 116.7}
{"angle": "C5-C4-C6", "value_degrees": 58.8}
{"angle": "C4-C5-C6", "value_degrees": 60.3}
{"angle": "C5-C6-C7", "value_degrees": 120.0}
{"angle": "C5-C6-C4", "value_degrees": 60.9}
{"angle": "C7-C6-C4", "value_degrees": 118.3}
{"angle": "C6-C7-O8", "value_degrees": 112.0}
{"angle": "C6-C7-C9", "value_degrees": 109.2}
{"angle": "O8-C7-C9", "value_degrees": 109.0}
{"angle": "C7-C9-O10", "value_degrees": 123.2}

## CC(=O)N[C@H](CC=O)C(=O)O

{"bond": "C1-C2", "length_angstrom": 1.501}
{"bond": "C2=O3", "length_angstrom": 1.233}
{"bond": "C2-N4", "length_angstrom": 1.346}
{"bond": "N4-C5", "length_angstrom": 1.454}
{"bond": "C5-C6", "length_angstrom": 1.522}
{"bond": "C6-C7", "length_angstrom": 1.512}
{"bond": "C7=O8", "length_angstrom": 1.212}
{"bond": "C5-C9", "length_angstrom": 1.535}
{"bond": "C9=O10", "length_angstrom": 1.204}
{"bond": "C9-O11", "length_angstrom": 1.327}
{"bond": "C1-H12", "length_angstrom": 1.087}
{"bond": "C1-H13", "length_angstrom": 1.087}
{"bond": "C1-H14", "length_angstrom": 1.087}
{"bond": "N4-H15", "length_angstrom": 1.010}
{"bond": "C5-H16", "length_angstrom": 1.092}
{"bond": "C6-H17", "length_angstrom": 1.087}
{"bond": "C6-H18", "length_angstrom": 1.092}
{"bond": "C7-H19", "length_angstrom": 1.098}
{"bond": "O11-H20", "length_angstrom": 0.984}

{"angle": "C1-C2-O3", "value_degrees": 121.8}
{"angle": "C1-C2-N4", "value_degrees": 116.8}
{"angle": "O3-C2-N4", "value_degrees": 121.4}
{"angle": "C2-N4-C5", "value_degrees": 121.3}
{"angle": "N4-C5-C6", "value_degrees": 111.0}
{"angle": "N4-C5-C9", "value_degrees": 111.4}
{"angle": "C6-C5-C9", "value_degrees": 109.6}
{"angle": "C5-C6-C7", "value_degrees": 112.2}
{"angle": "C6-C7-O8", "value_degrees": 122.1}
{"angle": "C5-C9-O10", "value_degrees": 121.9}
{"angle": "C5-C9-O11", "value_degrees": 115.3}
{"angle": "O10-C9-O11", "value_degrees": 122.8}

## COC(=O)CC(=O)/C=C(\O)C(C)(C)C

{"bond": "C1-O2", "length_angstrom": 1.433}
{"bond": "O2-C3", "length_angstrom": 1.339}
{"bond": "C3=O4", "length_angstrom": 1.205}
{"bond": "C3-C5", "length_angstrom": 1.506}
{"bond": "C5-C6", "length_angstrom": 1.522}
{"bond": "C6=O7", "length_angstrom": 1.237}
{"bond": "C6-C8", "length_angstrom": 1.439}
{"bond": "C8=C9", "length_angstrom": 1.365}
{"bond": "C9-O10", "length_angstrom": 1.326}
{"bond": "C9-C11", "length_angstrom": 1.509}
{"bond": "C11-C12", "length_angstrom": 1.533}
{"bond": "C11-C13", "length_angstrom": 1.533}
{"bond": "C11-C14", "length_angstrom": 1.524}
{"bond": "C1-H15", "length_angstrom": 1.086}
{"bond": "C1-H16", "length_angstrom": 1.083}
{"bond": "C1-H17", "length_angstrom": 1.087}
{"bond": "C5-H18", "length_angstrom": 1.085}
{"bond": "C5-H19", "length_angstrom": 1.089}
{"bond": "C8-H20", "length_angstrom": 1.076}
{"bond": "O10-H21", "length_angstrom": 0.992}
{"bond": "C12-H22", "length_angstrom": 1.090}
{"bond": "C12-H23", "length_angstrom": 1.087}
{"bond": "C12-H24", "length_angstrom": 1.090}
{"bond": "C13-H25", "length_angstrom": 1.088}
{"bond": "C13-H26", "length_angstrom": 1.090}
{"bond": "C13-H27", "length_angstrom": 1.090}
{"bond": "C14-H28", "length_angstrom": 1.090}
{"bond": "C14-H29", "length_angstrom": 1.090}
{"bond": "C14-H30", "length_angstrom": 1.090}

{"angle": "C1-O2-C3", "value_degrees": 114.5}
{"angle": "O2-C3-O4", "value_degrees": 123.8}
{"angle": "O2-C3-C5", "value_degrees": 111.1}
{"angle": "O4-C3-C5", "value_degrees": 125.1}
{"angle": "C3-C5-C6", "value_degrees": 111.5}
{"angle": "C5-C6-O7", "value_degrees": 118.7}
{"angle": "C5-C6-C8", "value_degrees": 118.1}
{"angle": "O7-C6-C8", "value_degrees": 123.2}
{"angle": "C6-C8-C9", "value_degrees": 120.4}
{"angle": "C8-C9-O10", "value_degrees": 121.5}
{"angle": "C8-C9-C11", "value_degrees": 125.2}
{"angle": "O10-C9-C11", "value_degrees": 113.3}
{"angle": "C9-C11-C12", "value_degrees": 108.4}
{"angle": "C9-C11-C13", "value_degrees": 108.0}

## Fc1cccc(OCBr)c1

{"bond": "F1-C2", "length_angstrom": 1.341}
{"bond": "C2:C3", "length_angstrom": 1.385}
{"bond": "C3:C4", "length_angstrom": 1.386}
{"bond": "C4:C5", "length_angstrom": 1.394}
{"bond": "C5:C6", "length_angstrom": 1.390}
{"bond": "C6-O7", "length_angstrom": 1.373}
{"bond": "O7-C8", "length_angstrom": 1.376}
{"bond": "C8-Br9", "length_angstrom": 1.966}
{"bond": "C6:C10", "length_angstrom": 1.392}
{"bond": "C10:C2", "length_angstrom": 1.378}
{"bond": "C3-H11", "length_angstrom": 1.079}
{"bond": "C4-H12", "length_angstrom": 1.080}
{"bond": "C5-H13", "length_angstrom": 1.078}
{"bond": "C8-H14", "length_angstrom": 1.081}
{"bond": "C8-H15", "length_angstrom": 1.086}
{"bond": "C10-H16", "length_angstrom": 1.079}

{"angle": "F1-C2-C3", "value_degrees": 118.8}
{"angle": "F1-C2-C10", "value_degrees": 118.3}
{"angle": "C3-C2-C10", "value_degrees": 122.8}
{"angle": "C2-C3-C4", "value_degrees": 117.7}
{"angle": "C3-C4-C5", "value_degrees": 121.5}
{"angle": "C4-C5-C6", "value_degrees": 118.7}
{"angle": "C5-C6-O7", "value_degrees": 124.5}
{"angle": "C5-C6-C10", "value_degrees": 121.1}
{"angle": "O7-C6-C10", "value_degrees": 114.5}
{"angle": "C6-O7-C8", "value_degrees": 118.5}
{"angle": "O7-C8-Br9", "value_degrees": 113.2}
{"angle": "C6-C10-C2", "value_degrees": 118.1}